**Calculated effects of one substituent (gas phase, 298.15 K, ±2 kJ/mol)**

Bond dissociation enthalpy:

substituent: molecule, product, bond dissociation enthalpy (kJ/mol)
dimethylamino: CN(C)COC(=O)CS, CN(C)CO[C]=O + [CH2]S, 348.1
methoxy: COCOC(=O)CS, COCO[C]=O + [CH2]S, 349.8
amino: NCOC(=O)CS, NCO[C]=O + [CH2]S, 351.9
methylthio: CSCOC(=O)CS, CSCO[C]=O + [CH2]S, 353.9
cyclopropyl: O=C(CS)OCC1CC1, O=[C]OCC1CC1 + [CH2]S, 355.8
ethyl: CCCOC(=O)CS, CCCO[C]=O + [CH2]S, 356.0
methyl: CCOC(=O)CS, CCO[C]=O + [CH2]S, 356.2
fluoro: O=C(CS)OCF, O=[C]OCF + [CH2]S, 356.5
isopropyl: CC(C)COC(=O)CS, CC(C)CO[C]=O + [CH2]S, 356.6
phenoxy: O=C(CS)OCOc1ccccc1, O=[C]OCOc1ccccc1 + [CH2]S, 356.7
phenyl: O=C(CS)OCc1ccccc1, O=[C]OCc1ccccc1 + [CH2]S, 356.8
vinyl: C=CCOC(=O)CS, C=CCO[C]=O + [CH2]S, 356.8
aminomethyl: NCCOC(=O)CS, NCCO[C]=O + [CH2]S, 356.9
tert-butyl: CC(C)(C)COC(=O)CS, CC(C)(C)CO[C]=O + [CH2]S, 357.1
acetoxy: CC(=O)OCOC(=O)CS, CC(=O)OCO[C]=O + [CH2]S, 357.5
H: COC(=O)CS, CO[C]=O + [CH2]S, 357.5
4-chlorophenyl: O=C(CS)OCc1ccc(Cl)cc1, O=[C]OCc1ccc(Cl)cc1 + [CH2]S, 357.5
hydroxymethyl: O=C(CS)OCCO, O=[C]OCCO + [CH2]S, 357.7
ethynyl: C#CCOC(=O)CS, C#CCO[C]=O + [CH2]S, 358.7
benzyl: O=C(CS)OCCc1ccccc1, O=[C]OCCc1ccccc1 + [CH2]S, 359.6
chloro: O=C(CS)OCCl, O=[C]OCCl + [CH2]S, 359.8
hydroxy: O=C(CS)OCO, O=[C]OCO + [CH2]S, 360.0
mercapto: O=C(CS)OCS, O=[C]OCS + [CH2]S, 360.3
bromo: O=C(CS)OCBr, O=[C]OCBr + [CH2]S, 360.9
acetamido: CC(=O)NCOC(=O)CS, CC(=O)NCO[C]=O + [CH2]S, 361.5
trifluoromethyl: O=C(CS)OCC(F)(F)F, O=[C]OCC(F)(F)F + [CH2]S, 362.9
cyano: N#CCOC(=O)CS, N#CCO[C]=O + [CH2]S, 364.1
methoxycarbonyl: COC(=O)COC(=O)CS, COC(=O)CO[C]=O + [CH2]S, 364.7
acetyl: CC(=O)COC(=O)CS, CC(=O)CO[C]=O + [CH2]S, 364.7
carbamoyl: NC(=O)COC(=O)CS, NC(=O)CO[C]=O + [CH2]S, 364.8
formyl: O=CCOC(=O)CS, O=[C]OCC=O + [CH2]S, 365.1
carboxy: O=C(O)COC(=O)CS, O=[C]OCC(=O)O + [CH2]S, 365.1
methylsulfonyl: CS(=O)(=O)COC(=O)CS, CS(=O)(=O)CO[C]=O + [CH2]S, 368.3
nitro: O=C(CS)OC[N+](=O)[O-], O=[C]OC[N+](=O)[O-] + [CH2]S, 370.3

substituent: molecule, product, bond dissociation enthalpy (kJ/mol)
4-methylphenyl: Cc1ccc(C(Cl)CCP(C)C)cc1, Cc1ccc(C(Cl)C[CH]P(C)C)cc1 + [H], 395.3
H: CP(C)CCCCl, CP(C)[CH]CCCl + [H], 398.4
silyl: CP(C)CCC([SiH3])Cl, CP(C)[CH]CC([SiH3])Cl + [H], 398.7
fluoro: CP(C)CCC(F)Cl, CP(C)[CH]CC(F)Cl + [H], 400.3
methylsulfonyl: CP(C)CCC(Cl)S(C)(=O)=O, CP(C)[CH]CC(Cl)S(C)(=O)=O + [H], 400.5
dimethylphosphino: CP(C)CCC(Cl)P(C)C, CP(C)[CH]CC(Cl)P(C)C + [H], 400.8

Deprotonation enthalpy:

substituent: molecule, product, deprotonation enthalpy (kJ/mol)
hydroxymethyl: OCC(CO)CCCl, [O-]CC(CO)CCCl, 1481.1
4-pyridyl: OCC(CCCl)c1ccncc1, [O-]CC(CCCl)c1ccncc1, 1501.6
tert-butyl: CC(C)(C)C(CO)CCCl, CC(C)(C)C(C[O-])CCCl, 1526.7
methylthio: CSC(CO)CCCl, CSC(C[O-])CCCl, 1526.8
aminomethyl: NCC(CO)CCCl, NCC(C[O-])CCCl, 1530.2
4-aminophenyl: Nc1ccc(C(CO)CCCl)cc1, Nc1ccc(C(C[O-])CCCl)cc1, 1531.8
H: OCCCCCl, [O-]CCCCCl, 1540.6